## Conformers of FC(F)(F)O[C@@H](c1ccccc1)[C@@H]1CO1, computed (gas phase, atoms numbered as in the SMILES, hydrogens last, ±0.4 kJ/mol)

conformer	shape	ΔE (kJ/mol)
1	F1-C2-O5-C6 -175°; C2-O5-C6-C7 97°; O5-C6-C7-C8 24°; O5-C6-C13-C14 -102°	0.00
2	F1-C2-O5-C6 63°; C2-O5-C6-C7 91°; O5-C6-C7-C8 -143°; O5-C6-C13-C14 149°	0.21
3	F1-C2-O5-C6 -176°; C2-O5-C6-C7 97°; O5-C6-C7-C8 53°; O5-C6-C13-C14 23°	2.05